## Geometry, calculated (isolated molecules, Å, at the energy minimum)

17
C5H9NO2
H -0.48 2.62 -4.02
H -0.33 -0.61 3.83
C 0.03 -0.54 0.47
H 1.29 -2.56 2.63
N -0.44 0.65 -1.50
H 1.69 -0.20 1.71
H -0.95 0.90 -3.99
C 0.48 -1.83 2.56
C -0.89 1.82 -3.40
H -0.87 -1.12 0.30
H 1.24 1.08 -0.40
C 0.80 -0.79 1.54
O 0.02 1.67 -2.32
H -0.43 -2.37 2.27
H -1.87 2.09 -3.04
C 0.35 0.47 -0.51
O 0.36 -1.28 3.86

Structure: CO/N=C/C=C/CO

17
C5H9NO2
C -0.46 -2.59 -1.27
H -1.48 -2.19 -1.20
H -1.64 3.38 1.62
H 1.55 -1.95 -0.63
H 2.17 0.10 0.55
C 0.51 -1.65 -0.62
C 0.15 -0.48 -0.08
H -0.44 -3.56 -0.78
H -0.10 -2.01 -3.09
C 1.13 0.40 0.54
H -0.26 3.10 2.71
C -0.59 3.15 1.67
O -0.44 1.88 1.05
N 0.91 1.54 1.09
O -0.11 -2.85 -2.63
H -0.88 -0.17 -0.07
H -0.01 3.91 1.15

Structure: CO/N=C\C=C\CO

23
C10H10ClNO
H 2.62 -3.14 -3.83
C -0.56 0.55 -0.25
C -1.49 2.15 1.36
H 0.87 -1.00 0.01
H 0.94 -0.13 1.96
H -0.49 -0.50 -2.76
C -0.74 2.27 3.63
N 0.91 -1.96 -2.35
H -1.22 1.01 -0.98
C 0.16 1.24 3.39
C 1.57 -3.38 -4.00
C 0.23 0.67 2.13
H 1.40 -3.59 -5.05
C -1.57 2.74 2.62
Cl -0.82 2.98 5.20
H -2.26 3.54 2.82
O 0.74 -2.28 -3.69
H -2.14 2.52 0.58
C -0.60 1.11 1.09
H 0.80 0.89 4.19
C 0.20 -0.48 -0.66
C 0.16 -0.97 -2.02
H 1.29 -4.25 -3.40

Structure: CO/N=C/C=C/c1ccc(Cl)cc1

23
C10H10ClNO
H -5.15 1.46 -0.90
C 0.75 -1.15 0.92
H -0.11 -0.77 1.45
H 0.30 -3.20 1.39
H -4.46 2.57 0.32
C 2.77 -0.79 -0.32
C 3.01 -2.16 -0.36
H 3.48 -0.12 -0.79
H -4.16 2.84 -1.42
H 0.24 2.92 0.17
Cl 2.39 -4.72 0.22
C 1.63 -0.26 0.29
C 0.98 -2.52 0.90
H 2.31 1.80 0.43
H -1.09 0.16 -0.42
C 2.10 -3.01 0.25
H 3.89 -2.56 -0.84
N -2.06 1.96 -0.24
C 0.25 1.84 0.12
C -4.30 2.09 -0.65
O -3.18 1.22 -0.59
C -1.02 1.22 -0.20
C 1.42 1.19 0.29

Structure: CO/N=C/C=C\c1ccc(Cl)cc1

23
C10H10FNO
C 0.57 -0.65 1.45
C 1.46 -1.69 3.46
C 1.37 -1.61 2.08
F 0.80 -0.85 5.55
C -1.51 1.71 -4.96
C -0.19 0.22 -0.78
H -1.36 1.49 -6.01
C -0.17 0.15 -2.22
C 0.52 -0.63 -0.01
O -0.72 0.76 -4.26
H -2.56 1.61 -4.69
C -0.08 0.18 3.63
H -1.17 2.73 -4.74
C -0.15 0.24 2.25
H 2.08 -2.42 3.95
H 0.42 -0.61 -2.72
C 0.73 -0.79 4.21
H -0.63 0.86 4.26
H 1.94 -2.31 1.47
H -0.78 0.99 1.80
N -0.87 0.99 -2.89
H -0.81 1.00 -0.34
H 1.12 -1.38 -0.51

Structure: CO/N=C/C=C/c1ccc(F)cc1

23
C10H10FNO
H -0.62 -4.66 2.31
H -2.08 -4.54 1.29
H 2.43 3.91 -1.21
C 1.42 2.44 -2.39
C -0.99 -4.54 1.29
H 1.26 3.24 0.87
H -0.92 0.28 -1.32
H -1.39 -0.04 2.56
C 1.71 3.11 -1.21
F 2.05 2.80 -3.52
C -0.86 0.07 1.62
N -0.95 -2.27 1.45
H 0.15 -1.18 0.10
C 0.12 1.68 -0.06
C -0.51 -1.17 0.96
H -0.62 -5.35 0.67
H 0.27 0.94 -3.39
H -0.80 2.14 1.85
C -0.55 1.31 1.20
C 1.05 2.72 -0.06
O -0.48 -3.35 0.71
C -0.17 1.05 -1.28
C 0.48 1.42 -2.45

Structure: CO/N=C/C=C\c1ccc(F)cc1